# Conformers (computed, gas phase, atoms numbered as in the SMILES, hydrogens last, ±0.4 kJ/mol)

## C=C(CO/C=C\C1CCC1)[Si](C)(C)C

conformer  shape                                                                                          ΔE (kJ/mol)
1          C1-C2-C3-O4 130°; C2-C3-O4-C5 -73°; C3-O4-C5-C6 172°; C5-C6-C7-C8 -131°; C1-C2-Si11-C12 -102°  0.00
2          C1-C2-C3-O4 136°; C2-C3-O4-C5 165°; C3-O4-C5-C6 172°; C5-C6-C7-C8 -141°; C1-C2-Si11-C12 18°    3.05
3          C1-C2-C3-O4 132°; C2-C3-O4-C5 -73°; C3-O4-C5-C6 177°; C5-C6-C7-C8 50°; C1-C2-Si11-C12 18°      5.82

## CC(C)CC#C[Si](C)(C)C

conformer  shape             ΔE (kJ/mol)
1          C1-C2-C4-C5 175°  0.00
2          C1-C2-C4-C5 -62°  0.19

## CCC(CCF)(OC)OC

conformer  shape                                                                                         ΔE (kJ/mol)
1          C1-C2-C3-C4 61°; C2-C3-C4-C5 63°; C3-C4-C5-F6 -78°; C2-C3-O7-C8 178°; C2-C3-O9-C10 -55°       0.00
2          C1-C2-C3-C4 -58°; C2-C3-C4-C5 -60°; C3-C4-C5-F6 76°; C2-C3-O7-C8 179°; C2-C3-O9-C10 -56°      2.44
3          C1-C2-C3-C4 -59°; C2-C3-C4-C5 -57°; C3-C4-C5-F6 -72°; C2-C3-O7-C8 57°; C2-C3-O9-C10 180°      5.38
4          C1-C2-C3-C4 -56°; C2-C3-C4-C5 -149°; C3-C4-C5-F6 -177°; C2-C3-O7-C8 -57°; C2-C3-O9-C10 -177°  10.16
5          C1-C2-C3-C4 -56°; C2-C3-C4-C5 -47°; C3-C4-C5-F6 -67°; C2-C3-O7-C8 180°; C2-C3-O9-C10 -55°     13.02

## C=CCOC(=O)COP(=O)(OC)OC

conformer  shape                                                                                    ΔE (kJ/mol)
1          C1-C2-C3-O4 -120°; C2-C3-O4-C5 -80°; C3-O4-C5-O6 -1°; O4-C5-C7-O8 178°; C5-C7-O8-P9 86°  0.00
2          C1-C2-C3-O4 -115°; C2-C3-O4-C5 86°; C3-O4-C5-O6 3°; O4-C5-C7-O8 -174°; C5-C7-O8-P9 85°   3.40
3          C1-C2-C3-O4 1°; C2-C3-O4-C5 -180°; C3-O4-C5-O6 -1°; O4-C5-C7-O8 -174°; C5-C7-O8-P9 83°   3.65
4          C1-C2-C3-O4 -120°; C2-C3-O4-C5 -176°; C3-O4-C5-O6 7°; O4-C5-C7-O8 19°; C5-C7-O8-P9 74°   4.05
5          C1-C2-C3-O4 121°; C2-C3-O4-C5 170°; C3-O4-C5-O6 4°; O4-C5-C7-O8 7°; C5-C7-O8-P9 83°      5.02

## CC(=O)N[C@@H]1CCN[C@@H](/N=C/c2nnc[nH]2)C1

conformer  shape                                                                                                                 ΔE (kJ/mol)
1          C1-C2-N4-C5 175°; C2-N4-C5-C6 -83°; N8-C9-N10-C11 -123°; N10-C11-C12-N13 -179°; N4 on C5 equatorial; N10 on C9 axial  0.00
2          C1-C2-N4-C5 12°; C2-N4-C5-C6 -151°; N8-C9-N10-C11 -123°; N10-C11-C12-N13 -180°; N4 on C5 equatorial; N10 on C9 axial  11.81
3          C1-C2-N4-C5 -179°; C2-N4-C5-C6 -76°; N8-C9-N10-C11 132°; N10-C11-C12-N13 -179°; N4 on C5 axial; N10 on C9 equatorial  16.25
4          C1-C2-N4-C5 177°; C2-N4-C5-C6 -93°; N8-C9-N10-C11 -123°; N10-C11-C12-N13 180°                                         18.76
5          C1-C2-N4-C5 10°; C2-N4-C5-C6 -155°; N8-C9-N10-C11 13°; N10-C11-C12-N13 -180°; N4 on C5 axial; N10 on C9 equatorial    19.38

## CC(=O)N[C@@H]1CCN[C@@H](/N=C\c2nnc[nH]2)C1

conformer  shape                                                                                                                                                  ΔE (kJ/mol)
1          C1-C2-N4-C5 -178°; C2-N4-C5-C6 -161°; N8-C9-N10-C11 -175°; N10-C11-C12-N13 73°; N4 on C5 equatorial; N10 on C9 axial; hydrogen bond N16-H···O3 1.94 Å  0.00
2          C1-C2-N4-C5 -176°; C2-N4-C5-C6 69°; N8-C9-N10-C11 -147°; N10-C11-C12-N13 175°; hydrogen bond N16-H···O3 1.78 Å                                         1.35
3          C1-C2-N4-C5 -176°; C2-N4-C5-C6 -76°; N8-C9-N10-C11 -78°; N10-C11-C12-N13 -158°; hydrogen bond N16-H···N8 1.92 Å                                        6.15
4          C1-C2-N4-C5 -174°; C2-N4-C5-C6 -159°; N8-C9-N10-C11 -156°; N10-C11-C12-N13 -2°; N4 on C5 equatorial; N10 on C9 axial                                   9.13